Electron affinities of radicals (calculated, isolated molecules, 298.15 K, ±0.02 eV)

radical: anion | electron affinity (eV)
N=C(CB([O])O)OCc1ccc(C(F)(F)F)cc1: N=C(CB([O-])O)OCc1ccc(C(F)(F)F)cc1 | 3.634
N=C([CH]C(=O)O)OCC1CC1: N=C([CH-]C(=O)O)OCC1CC1 | 2.590
N=C(CC([O])=O)OCC1CC1: N=C(CC(=O)[O-])OCC1CC1 | 3.891